**Geometry (computed, gas phase, Å, at the energy minimum)**

17
C5H6N2O4
C -1.0977 0.4423 0.0604
H -1.2660 2.2637 0.9343
C -0.7862 -1.6975 -1.0031
H 2.5021 1.2563 -0.1506
O 1.0809 2.9365 1.3429
H -1.4191 -1.3638 -1.8231
N -0.1917 -0.4998 -0.3917
O -1.4959 -2.4537 -0.0757
H -2.2969 -1.9612 0.1287
N -0.5820 1.5815 0.6438
H 0.0410 -2.2927 -1.3685
C 1.7224 0.8117 0.4644
O 1.9325 -1.2493 -0.6843
O -2.2932 0.2809 -0.0537
H 2.2134 0.4623 1.3735
C 0.7470 1.8853 0.8565
C 1.1895 -0.4024 -0.2538

Structure: O=C1CC(=O)N(CO)C(=O)N1

26
C11H10N2O3
C -0.9165 -3.4531 1.1456
N -0.2992 2.9923 0.5359
C 0.1457 1.2670 -1.6167
H -1.5288 -4.2812 1.4734
O 0.3045 0.4756 -2.5174
O 1.0039 1.6640 1.8103
C 0.4544 -1.5390 1.6593
N 0.7123 1.0631 -0.3687
H 0.9051 -0.8724 2.3816
H 2.2647 0.0887 0.5849
C 0.0848 -2.1740 -0.6351
H -0.1268 3.1317 -2.5629
H -0.4453 3.5595 1.3572
C -0.6538 2.5276 -1.8236
C -0.7045 -3.2378 -0.2120
C 1.5118 -0.1568 -0.1574
H -1.1510 -3.8991 -0.9411
H 0.2478 -1.9983 -1.6897
C -0.9213 3.3923 -0.6253
H -0.4930 -2.7699 3.1366
C -0.3354 -2.6029 2.0804
C 0.6680 -1.3176 0.2988
C 0.5102 1.8861 0.7310
H 1.9877 -0.3768 -1.1082
H -1.6056 2.2556 -2.2756
O -1.6198 4.3756 -0.6613

Structure: O=C1CC(=O)N(Cc2ccccc2)C(=O)N1

14
C4H4N2O3S
C -0.7527 0.9611 -0.7744
H -1.8336 0.9677 -0.9108
O -0.9129 1.6369 1.4957
S 0.6787 -0.4681 2.7803
H 0.9793 -1.7694 -1.6788
N 0.3019 -0.2366 1.1024
H -0.3995 1.9401 -1.0963
C -0.4762 0.8362 0.7009
O -0.3306 -0.0547 -2.8905
N 0.5742 -1.0612 -1.0853
C -0.1689 -0.0738 -1.6959
H -0.0129 0.6369 3.0987
O 1.5095 -2.1113 0.6916
C 0.8437 -1.2039 0.2626

Structure: O=C1CC(=O)N(S)C(=O)N1